## Computed geometry (isolated molecules, Å, at the energy minimum)

### CCO[C@@H]1COCC[C@H]1OC[C@@]1(C)c2nnsc2C[C@@H]1Br, C14H21BrN2O3S

Rotational constants (GHz): 0.274, 0.179, 0.120

42
C14H21BrN2O3S
C 0.8512 -0.0366 2.3643
C -1.9392 -1.5823 -1.5931
Br 2.5913 0.8071 2.1918
C 0.3055 -0.6397 -2.0537
C -0.8649 -0.7168 3.7669
H -2.5610 -0.9619 -3.5658
H -1.5642 1.5487 0.4239
H 0.9511 -1.1298 -4.0613
C 3.2468 1.5334 -1.7596
H -1.1767 2.8202 2.5649
H 0.8013 -1.5081 -1.6040
H -2.6707 -2.7077 -3.2887
H 1.1213 -1.6359 3.8371
H -0.4338 -0.0270 -3.9713
C 2.5036 0.2243 -1.8510
H 2.9228 2.0858 -0.8792
H 1.0114 -0.0239 4.5493
C -2.0745 -1.8214 -3.0868
S -2.1426 -1.4533 4.5743
C 0.6345 -0.6673 3.7532
O -0.7996 -0.3386 0.0818
H 2.7002 -0.3925 -0.9673
C -0.2197 2.3048 2.6383
C -1.3998 0.1282 2.8348
O -0.8115 -2.0443 -3.6910
C -0.6425 0.9763 0.5785
H 0.5319 2.8736 2.0932
H -1.4494 0.5160 -1.6812
H 0.8504 -0.8200 1.6127
H 2.8191 -0.3408 -2.7342
O 1.1152 0.5123 -1.9207
H 4.3177 1.3526 -1.6778
C -1.0027 -0.4187 -1.3186
H 0.1800 1.4867 0.0721
H 0.0702 2.2739 3.6884
H -1.5314 -2.4753 -1.1162
C 0.0262 -0.9195 -3.5278
H -2.9130 -1.3796 -1.1463
H 3.0610 2.1417 -2.6426
N -2.7532 0.1729 2.7937
C -0.3562 0.8951 2.0675
N -3.3061 -0.6123 3.6518

### CCO[C@@H]1COCC[C@H]1OC[C@@]1(C)c2nnsc2C[C@H]1Br, C14H21BrN2O3S

Rotational constants (GHz): 0.292, 0.190, 0.136

42
C14H21BrN2O3S
C 0.2610 1.4330 0.3778
O 1.4961 2.8751 2.5483
C 1.5016 3.4263 1.2433
H 2.5561 -2.6828 -2.0670
H -2.3749 -1.9840 2.1348
H -0.5698 2.7634 2.6330
H -1.3984 -0.6201 -0.1636
N 0.9882 0.5403 -4.8675
H -2.2721 -2.1776 3.8903
C 0.3171 2.1306 2.7677
H -0.8205 -0.1701 4.0397
C -0.8441 -0.1789 -0.9926
C 1.6154 -0.9691 -3.0461
O -1.0007 0.2480 2.0159
C 0.2141 0.9413 1.8136
C -0.9583 -0.6853 3.0840
H 1.4415 2.7702 -0.8124
H 2.4085 4.0204 1.1645
H -0.1078 -1.3596 2.9387
S 2.4251 -0.1698 -4.2823
H 0.6397 4.0958 1.1268
N -0.0322 0.1925 -4.1610
C 0.4480 -2.3371 -1.5821
C 1.8836 -1.8521 -1.8654
H 2.2706 -1.2677 -1.0329
C 0.2902 -0.6473 -3.1477
H 0.3454 1.7944 3.8016
H -3.0994 -0.7741 3.2024
H 0.2544 -3.2282 -2.1753
C -0.5501 -1.2376 -2.0487
C -2.2575 -1.4524 3.0780
C 1.4676 2.3360 0.1877
O 0.3823 0.3672 -0.5476
H 2.3707 1.7278 0.2661
Br 0.2112 -2.9374 0.2489
C -1.8648 -1.8368 -2.5264
H -1.4590 0.6051 -1.4508
H -2.3750 -2.3330 -1.7004
H -2.5163 -1.0597 -2.9229
H 1.0653 0.2679 1.9702
H -1.6900 -2.5659 -3.3164
H -0.6631 1.9910 0.1760

### CCO[C@@H]1COCC[C@H]1OC[C@]1(C)c2nnsc2C[C@@H]1Br, C14H21BrN2O3S

Rotational constants (GHz): 0.311, 0.167, 0.137

42
C14H21BrN2O3S
C -2.5002 0.3943 -1.0087
H -2.5922 0.5937 1.1385
C -0.4312 0.7640 -2.0152
H 0.0206 1.2126 -2.8979
H -0.6528 5.7193 -1.6340
C 0.3007 -3.1037 -0.4804
H -0.2327 -0.3150 -2.0309
C 2.5797 -2.2496 2.2096
H -1.1771 3.2828 -1.8883
C -2.0965 1.0685 0.2907
C -0.6966 -3.3459 0.6120
H 1.1915 0.8727 -0.6730
H 3.3618 -1.5832 1.8487
H 0.6900 -3.9741 2.1359
H -3.5648 0.5136 -1.1970
O -1.8282 0.9867 -2.1056
N 1.9869 -2.4981 -2.1482
S 0.5009 -3.3371 -2.1325
C 1.2931 -2.0359 1.4259
H 2.4135 -2.0526 3.2690
H -1.1299 3.7727 -0.1909
C -0.5241 3.6470 -1.0943
H -2.4072 2.1117 0.2550
H -1.5153 -2.6315 0.5436
O -0.3222 -0.3827 0.8191
C 1.3841 -2.4001 -0.0308
H -0.2731 1.6280 1.3190
C 0.1905 -3.0545 1.8390
H 0.7801 5.3029 -0.6844
O 0.5319 2.7257 -0.8519
H 0.6919 4.8513 -2.3890
H 0.7196 -0.3145 2.5988
H -1.1018 -4.3549 0.6385
C 0.1134 4.9617 -1.4742
H -2.2701 -0.6777 -0.9714
H 1.6811 0.0437 1.1492
C -0.5924 0.9802 0.4958
C 0.8701 -0.5757 1.5462
N 2.2998 -2.0700 -0.9731
C 0.2136 1.3491 -0.7637
H 2.9319 -3.2740 2.0972
Br -0.8381 -2.5514 3.4036

### CCO[C@@H]1COCCSC1, C7H14O2S

Rotational constants (GHz): 2.175, 0.670, 0.566

24
C7H14O2S
H -0.0924 -3.4396 -0.5764
H 0.5338 2.7347 -1.2994
H 0.6927 -1.4342 -1.4776
H -1.9773 -2.1710 1.4674
C 1.4509 3.4189 0.5300
H 1.9690 1.8236 -0.8156
H -0.3478 0.6587 -1.5829
C -1.4919 -0.1398 0.0557
H 2.0673 4.1647 0.0304
H -1.3623 -0.1726 1.1391
C 1.0717 2.3247 -0.4370
O -1.9212 -1.3941 -0.4416
H -0.2290 -3.8485 1.1354
C -0.3122 -3.0357 0.4126
C -0.1742 0.3125 -0.5554
H -2.2617 0.5951 -0.1782
H -2.4203 -3.2528 0.1350
H 2.0100 3.0083 1.3681
C -1.7220 -2.4754 0.4482
O 0.2380 1.4049 0.2427
H 1.8618 -0.3447 -0.7449
H 0.5579 3.9061 0.9164
S 0.9823 -1.8514 0.8440
C 0.8770 -0.7923 -0.6163

### CCO[C@@H]1COCN[C@@H]1C(=O)O[C@]12CCCCC[C@@H]1CCN2, C16H28N2O4

Rotational constants (GHz): 0.422, 0.223, 0.192

50
C16H28N2O4
H 2.7040 2.7718 -1.6740
C -0.1785 4.0158 -0.8754
O 0.2082 -0.2388 0.7294
H 3.3102 -2.4035 -0.8370
C 2.5342 -2.6410 -0.1062
H 0.7292 -0.8237 3.0794
O -0.8494 0.9909 2.3044
C 2.8339 -1.9080 1.2000
H -1.1796 -1.8059 -1.5581
H 1.1740 -1.3137 -1.1182
C -2.3006 2.2885 -1.9219
N 1.5010 1.8291 -0.2746
H -2.4188 -0.5527 -0.0673
H -0.9137 4.5219 -1.4960
C 1.9989 -2.4228 2.3756
H -3.3691 0.4198 -1.9015
H 0.0323 -2.4181 3.2335
H 2.6096 -3.7165 0.0829
H 1.8827 -3.5040 2.2618
O 0.8963 3.6565 -1.7165
C -0.2116 -1.5566 1.3197
C -1.3600 -2.3620 -0.6383
H -0.0107 -3.5280 0.5951
H -2.1309 0.5451 -3.1561
C 0.3690 2.1150 0.5942
H -1.5484 3.1266 0.5298
H 1.0564 -2.9865 -1.6115
H 0.1562 4.7229 -0.1040
C -0.1583 0.8880 1.3138
C -0.0408 -2.5315 0.1474
C 1.9204 3.0172 -0.9641
H -1.7752 -3.3300 -0.9115
C -2.9032 1.0927 -2.6184
H -3.6583 1.4165 -3.3331
H 0.7004 2.8008 1.3774
H -3.0599 2.8283 -1.3438
C 0.6240 -1.7835 2.5739
C -0.7687 2.7988 -0.1695
H 2.5523 -2.2794 3.3050
H 1.2269 1.1193 -0.9430
N -1.6068 -1.6268 1.5783
C 1.1822 -2.3371 -0.7409
H -1.9039 -0.9153 2.2309
H 2.6974 -0.8319 1.0697
O -1.2824 1.8231 -1.0531
H -1.8803 2.9779 -2.6587
C -2.2984 -1.5786 0.2922
H 3.8884 -2.0641 1.4348
H -3.2838 -2.0317 0.3829
H 2.3034 3.7251 -0.2196